## Reaction thermochemistry (calculated, isolated molecules, 298.15 K, ±0.6 kcal/mol)

{"reaction": "C#C[SiH2]CC(C)(C)C + methane (C) = C#C[SiH2]C + neopentane (CC(C)(C)C)", "reaction_enthalpy_kcal_per_mol": -1.1, "gibbs_energy_of_reaction_kcal_per_mol": -1.9}